## Calculated acidities of CC#CC1C=C1S(C)=O (gas phase, 298.15 K, ±2 kJ/mol)

ion formed: atom; deprotonation enthalpy (kJ/mol)
[CH2-]S(=O)C1=CC1C#CC: C; 1542